## Bond lengths and angles (computed, isolated molecules, atoms numbered as in the SMILES, hydrogens last)

### CO[C@H](C(=O)c1csnn1)[C@H]1C[C@H]2CCNCN[C@H]3NCC[C@]231

bond	length (Å)
C1-O2	1.413
O2-C3	1.404
C3-C4	1.523
C4=O5	1.211
C4-C6	1.491
C6:C7	1.373
C7:S8	1.677
S8:N9	1.689
N9:N10	1.284
C3-C11	1.524
C11-C12	1.543
C12-C13	1.548
C13-C14	1.529
C14-C15	1.535
C15-N16	1.465
N16-C17	1.453
C17-N18	1.439
N18-C19	1.436
C19-N20	1.469
N20-C21	1.483
C21-C22	1.544
C22-C23	1.519
N10:C6	1.367
C23-C11	1.553
C23-C13	1.554
C23-C19	1.524

angle	value (degrees)
C1-O2-C3	112.2
O2-C3-C4	111.4
O2-C3-C11	106.6
C4-C3-C11	108.9
C3-C4-O5	123.3
C3-C4-C6	116.9
O5-C4-C6	119.7
C4-C6-C7	124.6
C4-C6-N10	121.8
C7-C6-N10	113.6
C6-C7-S8	108.0
C7-S8-N9	93.2
S8-N9-N10	111.0
N9-N10-C6	114.3

### CO[C@H](C(=O)c1csnn1)[C@H]1C[C@@H]2CCNCN[C@@H]3NCC[C@@]231

bond	length (Å)
C1-O2	1.419
O2-C3	1.423
C3-C4	1.528
C4=O5	1.213
C4-C6	1.485
C6:C7	1.374
C7:S8	1.676
S8:N9	1.696
N9:N10	1.280
C3-C11	1.508
C11-C12	1.550
C12-C13	1.548
C13-C14	1.528
C14-C15	1.524
C15-N16	1.459
N16-C17	1.459
C17-N18	1.449
N18-C19	1.449
C19-N20	1.463
N20-C21	1.470
C21-C22	1.540
C22-C23	1.536
N10:C6	1.368
C23-C11	1.563
C23-C13	1.559
C23-C19	1.541

angle	value (degrees)
C1-O2-C3	115.1
O2-C3-C4	108.1
O2-C3-C11	114.4
C4-C3-C11	111.5
C3-C4-O5	123.1
C3-C4-C6	116.7
O5-C4-C6	120.0
C4-C6-C7	124.8
C4-C6-N10	121.5
C7-C6-N10	113.7
C6-C7-S8	108.0
C7-S8-N9	93.0
S8-N9-N10	111.0
N9-N10-C6	114.2

### CO[C@H](C(=O)c1csnn1)[C@@H]1C[C@H]2CCNCN[C@H]3NCC[C@@]231

bond	length (Å)
C1-O2	1.413
O2-C3	1.403
C3-C4	1.525
C4=O5	1.212
C4-C6	1.489
C6:C7	1.373
C7:S8	1.676
S8:N9	1.695
N9:N10	1.282
C3-C11	1.523
C11-C12	1.547
C12-C13	1.544
C13-C14	1.513
C14-C15	1.521
C15-N16	1.461
N16-C17	1.466
C17-N18	1.451
N18-C19	1.466
C19-N20	1.451
N20-C21	1.481
C21-C22	1.541
C22-C23	1.527
N10:C6	1.367
C23-C11	1.560
C23-C13	1.550
C23-C19	1.527

angle	value (degrees)
C1-O2-C3	112.7
O2-C3-C4	110.7
O2-C3-C11	109.8
C4-C3-C11	108.1
C3-C4-O5	122.8
C3-C4-C6	117.7
O5-C4-C6	119.5
C4-C6-C7	124.2
C4-C6-N10	122.1
C7-C6-N10	113.7
C6-C7-S8	108.0
C7-S8-N9	93.1
S8-N9-N10	111.0
N9-N10-C6	114.2

### CO[C@H]([C@H](C(=O)O)c1nnc(CN)o1)C(F)(F)F

bond	length (Å)
C1-O2	1.425
O2-C3	1.396
C3-C4	1.535
C4-C5	1.524
C5=O6	1.199
C5-O7	1.340
C4-C8	1.488
C8:N9	1.285
N9:N10	1.403
N10:C11	1.288
C11-C12	1.489
C12-N13	1.456
C11:O14	1.363
C3-C15	1.525
C15-F16	1.331
C15-F17	1.340
C15-F18	1.333
O14:C8	1.355

angle	value (degrees)
C1-O2-C3	114.1
O2-C3-C4	106.9
O2-C3-C15	108.6
C4-C3-C15	112.2
C3-C4-C5	113.5
C3-C4-C8	108.3
C5-C4-C8	108.2
C4-C5-O6	124.2
C4-C5-O7	111.5
O6-C5-O7	124.3
C4-C8-N9	128.8
C4-C8-O14	118.0
N9-C8-O14	113.2
C8-N9-N10	105.9

### CO[C@H]([C@@H](C(=O)O)c1nnc(CN)o1)C(F)(F)F

bond	length (Å)
C1-O2	1.424
O2-C3	1.398
C3-C4	1.540
C4-C5	1.545
C5=O6	1.201
C5-O7	1.321
C4-C8	1.488
C8:N9	1.289
N9:N10	1.396
N10:C11	1.289
C11-C12	1.490
C12-N13	1.455
C11:O14	1.363
C3-C15	1.528
C15-F16	1.335
C15-F17	1.335
C15-F18	1.335
O14:C8	1.347

angle	value (degrees)
C1-O2-C3	114.5
O2-C3-C4	108.5
O2-C3-C15	110.6
C4-C3-C15	112.2
C3-C4-C5	109.4
C3-C4-C8	113.8
C5-C4-C8	116.0
C4-C5-O6	118.1
C4-C5-O7	119.4
O6-C5-O7	122.5
C4-C8-N9	127.6
C4-C8-O14	120.0
N9-C8-O14	112.4
C8-N9-N10	106.8

### CO[C@H](C(C)(C)C)C(C)(C)c1ncncn1

bond	length (Å)
C1-O2	1.412
O2-C3	1.425
C3-C4	1.552
C4-C5	1.531
C4-C6	1.533
C4-C7	1.528
C3-C8	1.558
C8-C9	1.541
C8-C10	1.524
C8-C11	1.514
C11:N12	1.335
N12:C13	1.331
C13:N14	1.330
N14:C15	1.333
C15:N16	1.326
N16:C11	1.341

angle	value (degrees)
C1-O2-C3	114.6
O2-C3-C4	107.6
O2-C3-C8	108.5
C4-C3-C8	119.3
C3-C4-C5	113.1
C3-C4-C6	106.5
C3-C4-C7	112.2
C5-C4-C6	107.4
C5-C4-C7	109.3
C6-C4-C7	108.0
C3-C8-C9	108.0
C3-C8-C10	113.5
C3-C8-C11	110.4
C9-C8-C10	107.9